## Computed reaction enthalpies from bond strengths (isolated molecules, 298.15 K, bond dissociation enthalpies in kcal/mol, ±0.5 kcal/mol)

COC1CC1S(C)(=O)=O + hydrogen bromide, Br → CS(=O)(=O)C1CC1Br + methanol, CO: ΔH 0.8 kcal/mol
  broken: C-O in COC1CC1S(C)(=O)=O 95.4, Br-H in hydrogen bromide, Br 87.2
  formed: C-Br in CS(=O)(=O)C1CC1Br 77.1, O-H in methanol, CO 104.7